Computed vibrations (isolated molecules, harmonic)

C[S@](=O)[C@@H]1C=CCC[C@@H]1c1ccc(F)cc1, C13H15FOS:

Harmonic vibrations (cm^-1): 29, 51, 61, 99, 118, 149, 191, 201, 234, 254, 261, 282, 360, 369, 390, 410, 423, 439, 461, 516, 585, 611, 635, 651, 695, 713, 742, 782, 829, 830, 842, 852, 878, 918, 940, 952, 960, 975, 981, 986, 1004, 1035, 1037, 1084, 1102, 1110, 1118, 1178, 1186, 1193, 1206, 1234, 1264, 1269, 1291, 1317, 1323, 1332, 1337, 1366, 1381, 1400, 1432, 1454, 1458, 1475, 1480, 1492, 1552, 1642, 1658, 1691, 3007, 3022, 3031, 3044, 3073, 3077, 3089, 3150, 3154, 3159, 3177, 3180, 3201, 3215, 3216
Zero-point energy: 6.853 eV
Entropy at 298.15 K (vibrations below 60 cm^-1 counted as 60): 508.4 J/(mol K)
Rotational constants (GHz): 0.701, 0.354, 0.289

CNCc1nnn(CC(N)=O)c1[Si](C)(C)C, C9H19N5OSi:

Harmonic vibrations (cm^-1): 20, 39, 46, 62, 75, 101, 116, 128, 144, 168, 171, 182, 194, 222, 226, 238, 248, 254, 285, 315, 341, 383, 394, 416, 445, 469, 512, 573, 644, 658, 686, 691, 705, 707, 718, 771, 776, 784, 814, 855, 871, 872, 876, 884, 966, 982, 993, 1081, 1103, 1127, 1146, 1156, 1186, 1199, 1266, 1273, 1284, 1292, 1306, 1331, 1346, 1357, 1392, 1414, 1455, 1457, 1459, 1463, 1467, 1468, 1471, 1479, 1483, 1486, 1501, 1515, 1526, 1551, 1633, 1776, 2980, 2993, 3027, 3027, 3028, 3068, 3071, 3092, 3104, 3108, 3109, 3117, 3122, 3124, 3130, 3165, 3517, 3576, 3718
Zero-point energy: 7.907 eV
Entropy at 298.15 K (vibrations below 60 cm^-1 counted as 60): 596.4 J/(mol K)
Rotational constants (GHz): 0.708, 0.339, 0.263

O=CCNS(=O)(=O)c1cccc(Cl)c1, C8H8ClNO3S:

Harmonic vibrations (cm^-1): 16, 28, 42, 115, 142, 169, 187, 212, 229, 267, 325, 329, 372, 412, 430, 451, 479, 541, 590, 604, 676, 692, 708, 747, 804, 812, 918, 921, 935, 965, 1002, 1015, 1097, 1102, 1108, 1148, 1180, 1184, 1198, 1258, 1291, 1314, 1331, 1395, 1409, 1439, 1448, 1495, 1501, 1624, 1629, 1785, 2979, 3022, 3057, 3199, 3214, 3220, 3222, 3539
Zero-point energy: 4.248 eV
Entropy at 298.15 K (vibrations below 60 cm^-1 counted as 60): 484.5 J/(mol K)
Rotational constants (GHz): 0.916, 0.298, 0.273

O=C(O)c1ccc(C2CCC2)o1, C9H10O3:

Harmonic vibrations (cm^-1): 41, 73, 82, 109, 164, 186, 245, 379, 383, 420, 508, 540, 584, 628, 693, 698, 731, 777, 792, 816, 863, 888, 919, 941, 951, 970, 981, 1030, 1036, 1042, 1122, 1149, 1207, 1208, 1251, 1254, 1262, 1268, 1278, 1283, 1283, 1353, 1390, 1432, 1484, 1493, 1518, 1574, 1634, 1810, 3071, 3072, 3075, 3083, 3125, 3134, 3144, 3261, 3277, 3787
Zero-point energy: 4.820 eV
Entropy at 298.15 K (vibrations below 60 cm^-1 counted as 60): 428.9 J/(mol K)
Rotational constants (GHz): 2.136, 0.524, 0.450

C[C@H](Br)OC(=O)c1c[nH]c([C@H](Cl)[C@@H](O)C[C@H](N)O)c1OC(F)(F)F, C12H15BrClF3N2O5:

Harmonic vibrations (cm^-1): 14, 21, 26, 34, 42, 45, 55, 68, 89, 97, 113, 121, 158, 160, 168, 196, 215, 236, 249, 266, 291, 296, 314, 340, 356, 373, 390, 404, 418, 449, 460, 495, 509, 537, 559, 578, 592, 606, 613, 647, 664, 694, 704, 736, 752, 760, 773, 785, 816, 841, 842, 848, 892, 895, 925, 952, 981, 1003, 1022, 1031, 1074, 1088, 1103, 1129, 1132, 1140, 1166, 1191, 1212, 1233, 1243, 1258, 1266, 1284, 1296, 1310, 1328, 1337, 1359, 1372, 1390, 1401, 1408, 1411, 1422, 1454, 1463, 1486, 1489, 1497, 1506, 1513, 1570, 1638, 1646, 1787, 3037, 3050, 3050, 3060, 3109, 3128, 3132, 3150, 3183, 3282, 3474, 3499, 3588, 3617, 3759
Zero-point energy: 7.826 eV
Entropy at 298.15 K (vibrations below 60 cm^-1 counted as 60): 701.9 J/(mol K)
Rotational constants (GHz): 0.394, 0.075, 0.071

C[C@H](Br)OC(=O)c1c[nH]c([C@H](Cl)[C@@H](O)C[C@@H](N)O)c1OC(F)(F)F, C12H15BrClF3N2O5:

Harmonic vibrations (cm^-1): 15, 20, 24, 37, 40, 48, 60, 68, 75, 88, 99, 117, 130, 156, 165, 189, 207, 217, 232, 252, 265, 266, 295, 327, 346, 360, 376, 387, 401, 425, 445, 449, 471, 482, 519, 553, 555, 595, 604, 621, 624, 649, 678, 720, 733, 760, 773, 778, 819, 844, 850, 851, 862, 911, 931, 946, 975, 1016, 1030, 1038, 1075, 1098, 1114, 1123, 1125, 1155, 1167, 1186, 1195, 1231, 1242, 1253, 1268, 1279, 1290, 1298, 1307, 1313, 1332, 1346, 1369, 1399, 1406, 1426, 1434, 1441, 1447, 1454, 1480, 1490, 1496, 1498, 1570, 1644, 1654, 1788, 3031, 3047, 3053, 3078, 3091, 3134, 3147, 3148, 3161, 3282, 3516, 3607, 3607, 3767, 3793
Zero-point energy: 7.787 eV
Entropy at 298.15 K (vibrations below 60 cm^-1 counted as 60): 716.4 J/(mol K)
Rotational constants (GHz): 0.367, 0.079, 0.076